# Effects of one substituent (computed, isolated molecules, 298.15 K, machine-learned potential, ±2 kJ/mol)

## Bond dissociation enthalpy

{"substituent": "tert-butyl", "molecule": "CC(C)(C)CC(Cl)CO", "product": "CC(C)(C)C[C](Cl)CO + [H]", "bond_dissociation_enthalpy_kj_per_mol": 400.1}
{"substituent": "H", "molecule": "CC(Cl)CO", "product": "C[C](Cl)CO + [H]", "bond_dissociation_enthalpy_kj_per_mol": 409.1}
{"substituent": "4-fluorophenyl", "molecule": "OCC(Cl)Cc1ccc(F)cc1", "product": "OC[C](Cl)Cc1ccc(F)cc1 + [H]", "bond_dissociation_enthalpy_kj_per_mol": 410.8}
{"substituent": "hydroxy", "molecule": "OCC(Cl)CO", "product": "OC[C](Cl)CO + [H]", "bond_dissociation_enthalpy_kj_per_mol": 410.8}
{"substituent": "propynyl", "molecule": "CC#CCC(Cl)CO", "product": "CC#CC[C](Cl)CO + [H]", "bond_dissociation_enthalpy_kj_per_mol": 413.2}
{"substituent": "cyano", "molecule": "N#CCC(Cl)CO", "product": "N#CC[C](Cl)CO + [H]", "bond_dissociation_enthalpy_kj_per_mol": 414.1}

{"substituent": "mercapto", "molecule": "NC(=O)CNC(=O)NCS", "product": "[CH2]C(N)=O + [NH]C(=O)NCS", "bond_dissociation_enthalpy_kj_per_mol": 367.0}
{"substituent": "methyl", "molecule": "CCNC(=O)NCC(N)=O", "product": "CCNC([NH])=O + [CH2]C(N)=O", "bond_dissociation_enthalpy_kj_per_mol": 370.7}
{"substituent": "ethyl", "molecule": "CCCNC(=O)NCC(N)=O", "product": "CCCNC([NH])=O + [CH2]C(N)=O", "bond_dissociation_enthalpy_kj_per_mol": 371.9}
{"substituent": "H", "molecule": "CNC(=O)NCC(N)=O", "product": "CNC([NH])=O + [CH2]C(N)=O", "bond_dissociation_enthalpy_kj_per_mol": 372.2}
{"substituent": "tert-butyl", "molecule": "CC(C)(C)CNC(=O)NCC(N)=O", "product": "CC(C)(C)CNC([NH])=O + [CH2]C(N)=O", "bond_dissociation_enthalpy_kj_per_mol": 372.3}
{"substituent": "isopropyl", "molecule": "CC(C)CNC(=O)NCC(N)=O", "product": "CC(C)CNC([NH])=O + [CH2]C(N)=O", "bond_dissociation_enthalpy_kj_per_mol": 372.3}
{"substituent": "cyclopropyl", "molecule": "NC(=O)CNC(=O)NCC1CC1", "product": "[CH2]C(N)=O + [NH]C(=O)NCC1CC1", "bond_dissociation_enthalpy_kj_per_mol": 373.2}
{"substituent": "carbamoyl", "molecule": "NC(=O)CNC(=O)NCC(N)=O", "product": "[CH2]C(N)=O + [NH]C(=O)NCC(N)=O", "bond_dissociation_enthalpy_kj_per_mol": 373.7}
{"substituent": "hydroxymethyl", "molecule": "NC(=O)CNC(=O)NCCO", "product": "[CH2]C(N)=O + [NH]C(=O)NCCO", "bond_dissociation_enthalpy_kj_per_mol": 373.8}
{"substituent": "ethynyl", "molecule": "C#CCNC(=O)NCC(N)=O", "product": "C#CCNC([NH])=O + [CH2]C(N)=O", "bond_dissociation_enthalpy_kj_per_mol": 374.0}
{"substituent": "phenyl", "molecule": "NC(=O)CNC(=O)NCc1ccccc1", "product": "[CH2]C(N)=O + [NH]C(=O)NCc1ccccc1", "bond_dissociation_enthalpy_kj_per_mol": 374.1}
{"substituent": "methylthio", "molecule": "CSCNC(=O)NCC(N)=O", "product": "CSCNC([NH])=O + [CH2]C(N)=O", "bond_dissociation_enthalpy_kj_per_mol": 374.8}
{"substituent": "vinyl", "molecule": "C=CCNC(=O)NCC(N)=O", "product": "C=CCNC([NH])=O + [CH2]C(N)=O", "bond_dissociation_enthalpy_kj_per_mol": 375.0}
{"substituent": "amino", "molecule": "NCNC(=O)NCC(N)=O", "product": "[NH]C(=O)NCN + [CH2]C(N)=O", "bond_dissociation_enthalpy_kj_per_mol": 375.3}
{"substituent": "methoxycarbonyl", "molecule": "COC(=O)CNC(=O)NCC(N)=O", "product": "COC(=O)CNC([NH])=O + [CH2]C(N)=O", "bond_dissociation_enthalpy_kj_per_mol": 376.0}
{"substituent": "formyl", "molecule": "NC(=O)CNC(=O)NCC=O", "product": "[CH2]C(N)=O + [NH]C(=O)NCC=O", "bond_dissociation_enthalpy_kj_per_mol": 376.2}
{"substituent": "carboxy", "molecule": "NC(=O)CNC(=O)NCC(=O)O", "product": "[CH2]C(N)=O + [NH]C(=O)NCC(=O)O", "bond_dissociation_enthalpy_kj_per_mol": 376.2}
{"substituent": "acetyl", "molecule": "CC(=O)CNC(=O)NCC(N)=O", "product": "CC(=O)CNC([NH])=O + [CH2]C(N)=O", "bond_dissociation_enthalpy_kj_per_mol": 376.3}
{"substituent": "trifluoromethyl", "molecule": "NC(=O)CNC(=O)NCC(F)(F)F", "product": "[CH2]C(N)=O + [NH]C(=O)NCC(F)(F)F", "bond_dissociation_enthalpy_kj_per_mol": 376.4}
{"substituent": "methoxy", "molecule": "COCNC(=O)NCC(N)=O", "product": "COCNC([NH])=O + [CH2]C(N)=O", "bond_dissociation_enthalpy_kj_per_mol": 376.6}
{"substituent": "cyano", "molecule": "N#CCNC(=O)NCC(N)=O", "product": "N#CCNC([NH])=O + [CH2]C(N)=O", "bond_dissociation_enthalpy_kj_per_mol": 377.4}
{"substituent": "aminomethyl", "molecule": "NCCNC(=O)NCC(N)=O", "product": "[NH]C(=O)NCCN + [CH2]C(N)=O", "bond_dissociation_enthalpy_kj_per_mol": 377.4}
{"substituent": "bromo", "molecule": "NC(=O)CNC(=O)NCBr", "product": "[CH2]C(N)=O + [NH]C(=O)NCBr", "bond_dissociation_enthalpy_kj_per_mol": 378.1}
{"substituent": "methylsulfonyl", "molecule": "CS(=O)(=O)CNC(=O)NCC(N)=O", "product": "CS(=O)(=O)CNC([NH])=O + [CH2]C(N)=O", "bond_dissociation_enthalpy_kj_per_mol": 378.1}
{"substituent": "hydroxy", "molecule": "NC(=O)CNC(=O)NCO", "product": "[CH2]C(N)=O + [NH]C(=O)NCO", "bond_dissociation_enthalpy_kj_per_mol": 378.3}
{"substituent": "chloro", "molecule": "NC(=O)CNC(=O)NCCl", "product": "[CH2]C(N)=O + [NH]C(=O)NCCl", "bond_dissociation_enthalpy_kj_per_mol": 378.3}
{"substituent": "acetamido", "molecule": "CC(=O)NCNC(=O)NCC(N)=O", "product": "CC(=O)NCNC([NH])=O + [CH2]C(N)=O", "bond_dissociation_enthalpy_kj_per_mol": 378.8}
{"substituent": "fluoro", "molecule": "NC(=O)CNC(=O)NCF", "product": "[CH2]C(N)=O + [NH]C(=O)NCF", "bond_dissociation_enthalpy_kj_per_mol": 378.8}
{"substituent": "acetoxy", "molecule": "CC(=O)OCNC(=O)NCC(N)=O", "product": "CC(=O)OCNC([NH])=O + [CH2]C(N)=O", "bond_dissociation_enthalpy_kj_per_mol": 379.2}
{"substituent": "benzyl", "molecule": "NC(=O)CNC(=O)NCCc1ccccc1", "product": "[CH2]C(N)=O + [NH]C(=O)NCCc1ccccc1", "bond_dissociation_enthalpy_kj_per_mol": 379.8}
{"substituent": "nitro", "molecule": "NC(=O)CNC(=O)NC[N+](=O)[O-]", "product": "[CH2]C(N)=O + [NH]C(=O)NC[N+](=O)[O-]", "bond_dissociation_enthalpy_kj_per_mol": 383.1}
{"substituent": "dimethylamino", "molecule": "CN(C)CNC(=O)NCC(N)=O", "product": "CN(C)CNC([NH])=O + [CH2]C(N)=O", "bond_dissociation_enthalpy_kj_per_mol": 384.1}

## Deprotonation enthalpy

{"substituent": "carboxy", "molecule": "N#CCNC(=O)CC(=O)O", "product": "N#CC[N-]C(=O)CC(=O)O", "deprotonation_enthalpy_kj_per_mol": 1358.3}
{"substituent": "nitro", "molecule": "N#CCNC(=O)C[N+](=O)[O-]", "product": "N#CC[N-]C(=O)C[N+](=O)[O-]", "deprotonation_enthalpy_kj_per_mol": 1381.3}
{"substituent": "hydroperoxy", "molecule": "N#CCNC(=O)COO", "product": "N#CC[N-]C(=O)COO", "deprotonation_enthalpy_kj_per_mol": 1383.5}
{"substituent": "methylsulfonyl", "molecule": "CS(=O)(=O)CC(=O)NCC#N", "product": "CS(=O)(=O)CC(=O)[N-]CC#N", "deprotonation_enthalpy_kj_per_mol": 1389.7}
{"substituent": "cyano", "molecule": "N#CCNC(=O)CC#N", "product": "N#CC[N-]C(=O)CC#N", "deprotonation_enthalpy_kj_per_mol": 1389.8}
{"substituent": "carbamoyl", "molecule": "N#CCNC(=O)CC(N)=O", "product": "N#CC[N-]C(=O)CC(N)=O", "deprotonation_enthalpy_kj_per_mol": 1398.3}
{"substituent": "trifluoromethyl", "molecule": "N#CCNC(=O)CC(F)(F)F", "product": "N#CC[N-]C(=O)CC(F)(F)F", "deprotonation_enthalpy_kj_per_mol": 1399.3}
{"substituent": "hydroxy", "molecule": "N#CCNC(=O)CO", "product": "N#CC[N-]C(=O)CO", "deprotonation_enthalpy_kj_per_mol": 1402.2}
{"substituent": "hydroxymethyl", "molecule": "N#CCNC(=O)CCO", "product": "N#CC[N-]C(=O)CCO", "deprotonation_enthalpy_kj_per_mol": 1402.6}
{"substituent": "formyl", "molecule": "N#CCNC(=O)CC=O", "product": "N#CC[N-]C(=O)CC=O", "deprotonation_enthalpy_kj_per_mol": 1407.4}
{"substituent": "acetamido", "molecule": "CC(=O)NCC(=O)NCC#N", "product": "CC(=O)NCC(=O)[N-]CC#N", "deprotonation_enthalpy_kj_per_mol": 1408.4}
{"substituent": "bromo", "molecule": "N#CCNC(=O)CBr", "product": "N#CC[N-]C(=O)CBr", "deprotonation_enthalpy_kj_per_mol": 1410.0}
{"substituent": "mercapto", "molecule": "N#CCNC(=O)CS", "product": "N#CC[N-]C(=O)CS", "deprotonation_enthalpy_kj_per_mol": 1411.4}
{"substituent": "acetoxy", "molecule": "CC(=O)OCC(=O)NCC#N", "product": "CC(=O)OCC(=O)[N-]CC#N", "deprotonation_enthalpy_kj_per_mol": 1414.3}
{"substituent": "acetyl", "molecule": "CC(=O)CC(=O)NCC#N", "product": "CC(=O)CC(=O)[N-]CC#N", "deprotonation_enthalpy_kj_per_mol": 1415.7}
{"substituent": "chloro", "molecule": "N#CCNC(=O)CCl", "product": "N#CC[N-]C(=O)CCl", "deprotonation_enthalpy_kj_per_mol": 1418.1}
{"substituent": "methoxycarbonyl", "molecule": "COC(=O)CC(=O)NCC#N", "product": "COC(=O)CC(=O)[N-]CC#N", "deprotonation_enthalpy_kj_per_mol": 1425.1}
{"substituent": "fluoro", "molecule": "N#CCNC(=O)CF", "product": "N#CC[N-]C(=O)CF", "deprotonation_enthalpy_kj_per_mol": 1427.4}
{"substituent": "phenyl", "molecule": "N#CCNC(=O)Cc1ccccc1", "product": "N#CC[N-]C(=O)Cc1ccccc1", "deprotonation_enthalpy_kj_per_mol": 1428.0}
{"substituent": "ethynyl", "molecule": "C#CCC(=O)NCC#N", "product": "C#CCC(=O)[N-]CC#N", "deprotonation_enthalpy_kj_per_mol": 1428.9}
{"substituent": "methylthio", "molecule": "CSCC(=O)NCC#N", "product": "CSCC(=O)[N-]CC#N", "deprotonation_enthalpy_kj_per_mol": 1429.8}
{"substituent": "vinyl", "molecule": "C=CCC(=O)NCC#N", "product": "C=CCC(=O)[N-]CC#N", "deprotonation_enthalpy_kj_per_mol": 1431.1}
{"substituent": "benzyl", "molecule": "N#CCNC(=O)CCc1ccccc1", "product": "N#CC[N-]C(=O)CCc1ccccc1", "deprotonation_enthalpy_kj_per_mol": 1432.1}
{"substituent": "tert-butyl", "molecule": "CC(C)(C)CC(=O)NCC#N", "product": "CC(C)(C)CC(=O)[N-]CC#N", "deprotonation_enthalpy_kj_per_mol": 1433.0}
{"substituent": "amino", "molecule": "N#CCNC(=O)CN", "product": "N#CC[N-]C(=O)CN", "deprotonation_enthalpy_kj_per_mol": 1433.9}
{"substituent": "isopropyl", "molecule": "CC(C)CC(=O)NCC#N", "product": "CC(C)CC(=O)[N-]CC#N", "deprotonation_enthalpy_kj_per_mol": 1434.5}
{"substituent": "trimethylsilyl", "molecule": "C[Si](C)(C)CC(=O)NCC#N", "product": "C[Si](C)(C)CC(=O)[N-]CC#N", "deprotonation_enthalpy_kj_per_mol": 1435.7}
{"substituent": "methoxy", "molecule": "COCC(=O)NCC#N", "product": "COCC(=O)[N-]CC#N", "deprotonation_enthalpy_kj_per_mol": 1438.1}
{"substituent": "cyclopropyl", "molecule": "N#CCNC(=O)CC1CC1", "product": "N#CC[N-]C(=O)CC1CC1", "deprotonation_enthalpy_kj_per_mol": 1438.2}
{"substituent": "methyl", "molecule": "CCC(=O)NCC#N", "product": "CCC(=O)[N-]CC#N", "deprotonation_enthalpy_kj_per_mol": 1438.7}
{"substituent": "aminomethyl", "molecule": "N#CCNC(=O)CCN", "product": "N#CC[N-]C(=O)CCN", "deprotonation_enthalpy_kj_per_mol": 1438.7}
{"substituent": "H", "molecule": "CC(=O)NCC#N", "product": "CC(=O)[N-]CC#N", "deprotonation_enthalpy_kj_per_mol": 1439.8}
{"substituent": "ethyl", "molecule": "CCCC(=O)NCC#N", "product": "CCCC(=O)[N-]CC#N", "deprotonation_enthalpy_kj_per_mol": 1442.0}
{"substituent": "dimethylamino", "molecule": "CN(C)CC(=O)NCC#N", "product": "CN(C)CC(=O)[N-]CC#N", "deprotonation_enthalpy_kj_per_mol": 1445.3}